Conformers, computed (isolated molecules, atoms numbered as in the SMILES, hydrogens last, from a machine-learned potential, ±0.004 eV)

COC(=O)[C@H]1C[C@H](S)[C@H](F)[C@H](C(C)=O)C1

conformer,shape,ΔE (eV)
1,C1-O2-C3-O4 0°; O2-C3-C5-C6 -179°; C6-C7-S8-H23 -68°; C9-C11-C12-C13 -100°; C3 on C5 axial; S8 on C7 equatorial; F10 on C9 axial; C12 on C11 equatorial,0.000
2,C1-O2-C3-O4 -1°; O2-C3-C5-C6 137°; C6-C7-S8-H23 83°; C9-C11-C12-C13 45°; C3 on C5 axial; S8 on C7 equatorial; F10 on C9 axial; C12 on C11 equatorial,0.039
3,C1-O2-C3-O4 1°; O2-C3-C5-C6 -179°; C6-C7-S8-H23 83°; C9-C11-C12-C13 -100°; C3 on C5 axial; S8 on C7 equatorial; F10 on C9 axial; C12 on C11 equatorial,0.061
4,C1-O2-C3-O4 -1°; O2-C3-C5-C6 51°; C6-C7-S8-H23 77°; C9-C11-C12-C13 -107°; C3 on C5 axial; S8 on C7 equatorial; F10 on C9 axial; C12 on C11 equatorial,0.078
5,C1-O2-C3-O4 -1°; O2-C3-C5-C6 53°; C6-C7-S8-H23 176°; C9-C11-C12-C13 -159°; C3 on C5 axial; S8 on C7 equatorial; F10 on C9 axial; C12 on C11 equatorial,0.081

COC(=O)[C@H]1C[C@@H](S)[C@@H](F)[C@@H](C(C)=O)C1

conformer,shape,ΔE (eV)
1,C1-O2-C3-O4 -1°; O2-C3-C5-C6 166°; C6-C7-S8-H23 65°; C9-C11-C12-C13 98°; C3 on C5 equatorial; S8 on C7 equatorial; F10 on C9 axial; C12 on C11 equatorial,0.000
2,C1-O2-C3-O4 0°; O2-C3-C5-C6 -61°; C6-C7-S8-H23 66°; C9-C11-C12-C13 -46°; C3 on C5 equatorial; S8 on C7 equatorial; F10 on C9 axial; C12 on C11 equatorial,0.005
3,C1-O2-C3-O4 -1°; O2-C3-C5-C6 -75°; C6-C7-S8-H23 67°; C9-C11-C12-C13 99°; C3 on C5 equatorial; S8 on C7 equatorial; F10 on C9 axial; C12 on C11 equatorial,0.023
4,C1-O2-C3-O4 0°; O2-C3-C5-C6 -47°; C6-C7-S8-H23 66°; C9-C11-C12-C13 100°; C3 on C5 equatorial; S8 on C7 equatorial; F10 on C9 axial; C12 on C11 equatorial,0.025
5,C1-O2-C3-O4 -1°; O2-C3-C5-C6 170°; C6-C7-S8-H23 -75°; C9-C11-C12-C13 -45°; C3 on C5 equatorial; S8 on C7 equatorial; F10 on C9 axial; C12 on C11 equatorial,0.060

COC(=O)[C@@H]1C[C@H](S)[C@H](F)[C@@H](C(C)=O)C1

conformer,shape,ΔE (eV)
1,C1-O2-C3-O4 -1°; O2-C3-C5-C6 -66°; C6-C7-S8-H23 -67°; C9-C11-C12-C13 179°; C3 on C5 equatorial; S8 on C7 equatorial; F10 on C9 axial; C12 on C11 axial,0.000
2,C1-O2-C3-O4 1°; O2-C3-C5-C6 -164°; C6-C7-S8-H23 -64°; C9-C11-C12-C13 -158°; C3 on C5 equatorial; S8 on C7 equatorial; F10 on C9 axial; C12 on C11 axial,0.025
3,C1-O2-C3-O4 1°; O2-C3-C5-C6 -143°; C6-C7-S8-H23 -65°; C9-C11-C12-C13 -51°; C3 on C5 equatorial; S8 on C7 equatorial; F10 on C9 axial; C12 on C11 axial,0.053
4,C1-O2-C3-O4 -1°; O2-C3-C5-C6 -66°; C6-C7-S8-H23 158°; C9-C11-C12-C13 179°; C3 on C5 equatorial; S8 on C7 equatorial; F10 on C9 axial; C12 on C11 axial,0.082

COC(=O)[C@H]1C[C@H](SC)CN[C@H]([Si](C)(C)C)[C@H]1N

conformer,shape,ΔE (eV)
1,C1-O2-C3-O4 0°; O2-C3-C5-C6 134°; C6-C7-S8-C9 176°; N11-C12-Si13-C14 -67°; C12-C17-N18-H43 -178°,0.000
2,C1-O2-C3-O4 0°; O2-C3-C5-C6 132°; C6-C7-S8-C9 80°; N11-C12-Si13-C14 -69°; C12-C17-N18-H43 -62°,0.021
3,C1-O2-C3-O4 3°; O2-C3-C5-C6 19°; C6-C7-S8-C9 67°; N11-C12-Si13-C14 138°; C12-C17-N18-H43 -172°,0.022
4,C1-O2-C3-O4 -4°; O2-C3-C5-C6 -167°; C6-C7-S8-C9 160°; N11-C12-Si13-C14 19°; C12-C17-N18-H43 -170°,0.032

COC(=O)[C@H]1C[C@H](SC)CN[C@H]([Si](C)(C)C)[C@@H]1N

conformer,shape,ΔE (eV)
1,C1-O2-C3-O4 -2°; O2-C3-C5-C6 150°; C6-C7-S8-C9 164°; N11-C12-Si13-C14 75°; C12-C17-N18-H43 166°,0.000
2,C1-O2-C3-O4 1°; O2-C3-C5-C6 83°; C6-C7-S8-C9 58°; N11-C12-Si13-C14 77°; C12-C17-N18-H43 161°,0.019
3,C1-O2-C3-O4 1°; O2-C3-C5-C6 -66°; C6-C7-S8-C9 57°; N11-C12-Si13-C14 76°; C12-C17-N18-H43 163°,0.036
4,C1-O2-C3-O4 0°; O2-C3-C5-C6 -29°; C6-C7-S8-C9 -101°; N11-C12-Si13-C14 -44°; C12-C17-N18-H43 -59°,0.040
5,C1-O2-C3-O4 -1°; O2-C3-C5-C6 139°; C6-C7-S8-C9 81°; N11-C12-Si13-C14 -75°; C12-C17-N18-H43 -79°,0.088

COC(=O)[C@H]1C[C@H](SC)CN[C@@H]([Si](C)(C)C)[C@H]1N

conformer,shape,ΔE (eV)
1,C1-O2-C3-O4 0°; O2-C3-C5-C6 116°; C6-C7-S8-C9 -55°; N11-C12-Si13-C14 -76°; C12-C17-N18-H43 170°; hydrogen bond N18-H···O4 2.26 Å,0.000
2,C1-O2-C3-O4 0°; O2-C3-C5-C6 -56°; C6-C7-S8-C9 -54°; N11-C12-Si13-C14 43°; C12-C17-N18-H43 168°,0.040
3,C1-O2-C3-O4 0°; O2-C3-C5-C6 131°; C6-C7-S8-C9 177°; N11-C12-Si13-C14 169°; C12-C17-N18-H43 -72°; hydrogen bond N18-H···O4 2.23 Å,0.069
4,C1-O2-C3-O4 0°; O2-C3-C5-C6 165°; C6-C7-S8-C9 73°; N11-C12-Si13-C14 -74°; C12-C17-N18-H43 -162°,0.076
5,C1-O2-C3-O4 0°; O2-C3-C5-C6 -74°; C6-C7-S8-C9 160°; N11-C12-Si13-C14 45°; C12-C17-N18-H43 -63°,0.102